## Computed bond dissociation enthalpy by substituent (isolated molecules, 298.15 K, machine-learned potential, ±0.6 kcal/mol)

| substituent | molecule | product | bond dissociation enthalpy (kcal/mol) |
| --- | --- | --- | --- |
| isopropyl | CC(C)N1CCN(Cc2ccccc2)CC1 | CC(C)N1[CH]CN(Cc2ccccc2)CC1 + [H] | 88.5 |
| dimethylamino | CN(C)N1CCN(Cc2ccccc2)CC1 | CN(C)N1[CH]CN(Cc2ccccc2)CC1 + [H] | 93.1 |
| hydroxymethyl | OCN1CCN(Cc2ccccc2)CC1 | OCN1[CH]CN(Cc2ccccc2)CC1 + [H] | 93.5 |
| methoxy | CON1CCN(Cc2ccccc2)CC1 | CON1[CH]CN(Cc2ccccc2)CC1 + [H] | 96.3 |
| fluoro | FN1CCN(Cc2ccccc2)CC1 | FN1[CH]CN(Cc2ccccc2)CC1 + [H] | 97.5 |